Computed bonds broken and formed (gas phase, 298.15 K, bond dissociation enthalpies in kJ/mol, machine-learned potential, ±1.9 kJ/mol)

C=NCC(=O)OC + Cl -> COC(=O)Cl + C=NC
Broken: C-C in C=NCC(=O)OC 329, Cl-H in Cl 431
Formed: C-Cl in COC(=O)Cl 360, C-H in C=NC 370
ΔH = 760 - 730 = 30 kJ/mol